**Enthalpies of isomers (calculated, isolated molecules, 298.15 K)**

C7H9N5O (±0.02 eV):

isomer: enthalpy above the lowest of these (eV)
- C#CC[C@@H](C/C=N/O)c1nnn[nH]1: 1.965
- O=Cn1nnc(/N=C/C2CCC2)n1: 0.367
- C=C[C@@H]1C[C@@H]1NC(=O)n1ncnn1: 0.000

C8H10O2 (±0.009 eV):

- C=C/C=C(/C=C)C(=O)CO: 0.024
- C=C/C=C(\C=C)C(=O)CO: 0.000

C10H11NO3 (±0.01 eV):

- O=[N+]([O-])/C=C\[C@@H](O)Cc1ccccc1: 0.076
- O=[N+]([O-])/C=C/[C@@H](O)Cc1ccccc1: 0.000

C6H13ClS (±0.016 eV):

- CC(C)(C)CSCCl: 0.017
- CC(C)(C)C[C@@H](S)Cl: 0.000

C7H16N2O5S2 (±0.011 eV):

- CO[C@@]1(S(N)(=O)=O)CCC[C@@H]1CS(N)(=O)=O: 0.091
- CO[C@@]1(S(N)(=O)=O)CCC[C@H]1CS(N)(=O)=O: 0.000

C13H14O2 (±0.011 eV):

- O=C[C@@H]1C[C@@H](c2ccccc2)CCC1=O: 0.000
- O=C[C@@H]1C[C@H](c2ccccc2)CCC1=O: 0.002

C3H9NOS (±0.007 eV):

- C[C@@H](N)[S@@](C)=O: 0.000
- C[C@@H](N)[S@](C)=O: 0.007

C16H24N4O3 (±0.014 eV):

- CC(=O)NCO[C@@H]1C[C@@H](OC[C@H]2CCc3nccnc32)CCN1: 0.218
- CC(=O)NCO[C@@H]1C[C@H](OC[C@@H]2CCc3nccnc32)CCN1: 0.345
- CC(=O)NCO[C@@H]1C[C@H](OC[C@H]2CCc3nccnc32)CCN1: 0.000
- CC(=O)NCO[C@@H]1C[C@@H](OC[C@@H]2CCc3nccnc32)CCN1: 0.193